Bond dissociation enthalpy by substituent (calculated, isolated molecules, 298.15 K, machine-learned potential, ±0.5 kcal/mol):

substituent	molecule	product	bond dissociation enthalpy (kcal/mol)
methylsulfonyl	CS(=O)(=O)C#CCCl	CS(=O)(=O)C#C[CH]Cl + [H]	87.1
fluoromethyl	FCC#CCCl	FCC#C[CH]Cl + [H]	86.7
amino	NC#CCCl	NC#C[CH]Cl + [H]	86.9
H	C#CCCl	C#C[CH]Cl + [H]	87.2
propargyl	C#CCC#CCCl	C#CCC#C[CH]Cl + [H]	87.2
trimethylsilyl	C[Si](C)(C)C#CCCl	C[Si](C)(C)C#C[CH]Cl + [H]	86.1
allyl	C=CCC#CCCl	C=CCC#C[CH]Cl + [H]	87.1
isopropyl	CC(C)C#CCCl	CC(C)C#C[CH]Cl + [H]	86.8